Reaction enthalpies from bond strengths, computed (gas phase, 298.15 K, bond dissociation enthalpies in kcal/mol, ±0.5 kcal/mol)

c1ccc(Cc2cc(C3CC3)on2)cc1 + ClCl (chlorine) → Cl (hydrogen chloride) + Clc1ccc(Cc2cc(C3CC3)on2)cc1; broken H-C in c1ccc(Cc2cc(C3CC3)on2)cc1 112.9, Cl-Cl in ClCl (chlorine) 57.8; formed H-Cl in Cl (hydrogen chloride) 103.0, C-Cl in Clc1ccc(Cc2cc(C3CC3)on2)cc1 97.0; ΔH 170.7 - 200.0 = -29.3 kcal/mol

C1COC(C2CC2)=N1 + C (methane) → CC1=NCCO1 + C1CC1 (cyclopropane); broken C-C in C1COC(C2CC2)=N1 118.5, C-H in C (methane) 104.7; formed C-C in CC1=NCCO1 109.6, C-H in C1CC1 (cyclopropane) 108.7; ΔH 223.2 - 218.3 = 4.9 kcal/mol

NC(=O)c1cccnn1 + BrBr (bromine) → Br (hydrogen bromide) + NC(=O)c1ccc(Br)nn1; broken H-C in NC(=O)c1cccnn1 109.6, Br-Br in BrBr (bromine) 46.0; formed H-Br in Br (hydrogen bromide) 87.2, C-Br in NC(=O)c1ccc(Br)nn1 77.9; ΔH 155.6 - 165.1 = -9.5 kcal/mol

c1cscn1 + ClCl (chlorine) → Cl (hydrogen chloride) + Clc1cncs1; broken H-C in c1cscn1 118.9, Cl-Cl in ClCl (chlorine) 57.8; formed H-Cl in Cl (hydrogen chloride) 103.0, C-Cl in Clc1cncs1 97.6; ΔH 176.7 - 200.6 = -23.9 kcal/mol

c1cc(C2CCC2)ccn1 ((4-pyridyl)cyclobutane) + O (water) → OC1CCC1 (hydroxycyclobutane) + c1ccncc1 (pyridine); broken C-C in c1cc(C2CCC2)ccn1 ((4-pyridyl)cyclobutane) 103.8, O-H in O (water) 118.6; formed C-O in OC1CCC1 (hydroxycyclobutane) 97.7, C-H in c1ccncc1 (pyridine) 111.9; ΔH 222.4 - 209.6 = 12.8 kcal/mol